A distorted molecule: computed positions (Å), relaxed positions (Å), forces (kcal/mol/Å, ±0.2) and work on the way back, half of force times distance (kcal/mol); atoms in the order of the SMILES, hydrogens last

## CC#C[C@H](O)[C@@H](O)CNC(C)=O

atom  x (Å)   y (Å)   z (Å)   x0 (Å)  y0 (Å)  z0 (Å)  Fx (kcal/mol/Å)  Fy (kcal/mol/Å)  Fz (kcal/mol/Å)  work (kcal/mol)
C1    -3.813  -1.052  0.664   -3.769  -1.366  0.744   14.6             -155.9           43.3             26.5
C2    -2.629  -0.851  -0.010  -2.629  -0.851  -0.010  35.4             42.2             -32.3            0.0
C3    -1.713  -0.415  -0.664  -1.713  -0.415  -0.664  8.0              0.6              -4.6             0.0
C4    -0.567  0.092   -1.418  -0.567  0.092   -1.418  2.0              -4.4             -0.5             0.0
O5    -0.914  0.228   -2.782  -0.914  0.228   -2.782  -0.9             -0.1             1.3              0.0
C6    0.642   -0.843  -1.298  0.642   -0.843  -1.298  0.7              0.4              -0.5             0.0
O7    1.674   -0.349  -2.126  1.674   -0.349  -2.126  0.0              -0.2             -0.3             0.0
C8    1.086   -1.068  0.145   1.086   -1.068  0.145   -0.3             -0.7             -0.4             0.0
N9    1.086   0.117   0.990   1.086   0.117   0.990   -0.5             0.0              0.3              0.0
C10   1.956   1.132   0.823   1.956   1.132   0.823   0.2              0.5              0.1              0.0
C11   1.872   2.260   1.816   1.872   2.260   1.816   0.2              0.4              0.1              0.0
O12   2.769   1.148   -0.096  2.769   1.148   -0.096  0.1              0.0              -0.1             0.0
H13   -3.619  -2.410  1.010   -3.619  -2.410  1.010   -13.1            70.6             -16.4            0.0
H14   -3.916  -0.797  1.659   -3.916  -0.797  1.659   -6.7             34.3             38.2             0.0
H15   -4.677  -1.293  0.150   -4.677  -1.293  0.150   -40.1            12.0             -28.9            0.0
H16   -0.281  1.067   -1.009  -0.281  1.067   -1.009  -0.3             0.4              0.6              0.0
H17   -0.072  0.338   -3.238  -0.072  0.338   -3.238  0.5              -0.1             -0.2             0.0
H18   0.348   -1.810  -1.712  0.348   -1.810  -1.712  0.0              0.3              0.1              0.0
H19   2.219   0.243   -1.580  2.219   0.243   -1.580  0.3              0.2              0.1              0.0
H20   0.413   -1.783  0.612   0.413   -1.783  0.612   0.1              0.0              0.1              0.0
H21   2.089   -1.494  0.128   2.089   -1.494  0.128   0.0              0.0              0.0              0.0
H22   0.394   0.189   1.713   0.394   0.189   1.713   0.2              0.0              0.0              0.0
H23   1.571   3.163   1.288   1.571   3.163   1.288   0.1              -0.1             0.1              0.0
H24   2.864   2.432   2.226   2.864   2.432   2.226   -0.2             -0.1             -0.1             0.0
H25   1.173   2.067   2.625   1.173   2.067   2.625   -0.1             -0.1             0.0              0.0

Sum of the work: 26.5 kcal/mol. Energy above the relaxed shape: 37.3 kcal/mol